Bonds broken and formed, computed (gas phase, 298.15 K, bond dissociation enthalpies in kcal/mol, ±0.5 kcal/mol)

CCC(C)C(C)(C)C + BrBr (bromine) → CBr (bromomethane) + CC(CBr)C(C)(C)C
Broken: C-C in CCC(C)C(C)(C)C 87.7, Br-Br in BrBr (bromine) 46.0
Formed: C-Br in CBr (bromomethane) 70.2, C-Br in CC(CBr)C(C)(C)C 70.7
ΔH = 133.7 - 140.9 = -7.2 kcal/mol